Enthalpies of homolysis, computed (gas phase, 298.15 K, ±0.02 eV)

OB(O)N1C=CCC1

bond: radicals formed; enthalpy of homolysis (eV)
B-O: [OH] (hydroxyl radical) + O[B]N1C=CCC1; 6.313
C-H: OB(O)N1C=[C]CC1 + [H] (hydrogen atom); 5.120
C-H: OB(O)N1[C]=CCC1 + [H] (hydrogen atom); 4.961
B-N: O[B]O + C1=C[N]CC1; 4.542
O-H: [O]B(O)N1C=CCC1 + [H] (hydrogen atom); 4.498
C-H: OB(O)N1[CH]CC=C1 + [H] (hydrogen atom); 3.876
C-H: OB(O)N1C=C[CH]C1 + [H] (hydrogen atom); 3.495

OCCN1C=CCC1

C-H: OCCN1C=[C]CC1 + [H] (hydrogen atom); 5.046
C-H: OCCN1[C]=CCC1 + [H] (hydrogen atom); 5.004
O-H: [O]CCN1C=CCC1 + [H] (hydrogen atom); 4.483
C-O: [OH] (hydroxyl radical) + [CH2]CN1C=CCC1; 4.138
C-H: O[CH]CN1C=CCC1 + [H] (hydrogen atom); 4.063
C-H: OC[CH]N1C=CCC1 + [H] (hydrogen atom); 3.935
C-H: OCCN1[CH]CC=C1 + [H] (hydrogen atom); 3.925
C-H: OCCN1C=C[CH]C1 + [H] (hydrogen atom); 3.547
C-C: [CH2]O + [CH2]N1C=CCC1; 3.419
C-N: [CH2]CO + C1=C[N]CC1; 2.912

ON1C=CCC1

C-H: ON1[C]=CCC1 + [H] (hydrogen atom); 5.055
C-H: ON1C=[C]CC1 + [H] (hydrogen atom); 5.036
C-H: ON1[CH]CC=C1 + [H] (hydrogen atom); 4.061
C-H: ON1C=C[CH]C1 + [H] (hydrogen atom); 3.625
O-H: [O]N1C=CCC1 + [H] (hydrogen atom); 3.033
N-O: [OH] (hydroxyl radical) + C1=C[N]CC1; 1.974

SN1C=CCC1

C-H: SN1[C]=CCC1 + [H] (hydrogen atom); 5.086
C-H: SN1C=[C]CC1 + [H] (hydrogen atom); 5.061
C-H: SN1[CH]CC=C1 + [H] (hydrogen atom); 3.970
C-H: SN1C=C[CH]C1 + [H] (hydrogen atom); 3.568
S-H: [S]N1C=CCC1 + [H] (hydrogen atom); 2.920
N-S: [SH] (sulfanyl radical) + C1=C[N]CC1; 2.018

C#CC1COC1=O

C-H: [C]#CC1COC1=O + [H] (hydrogen atom); 5.814
C-C: [C]#C + O=C1[CH]CO1; 5.294
C-H: C#CC1[CH]OC1=O + [H] (hydrogen atom); 4.437
C-H: C#C[C]1COC1=O + [H] (hydrogen atom); 3.809

C#CCC1COC1=O

C-H: [C]#CCC1COC1=O + [H] (hydrogen atom); 5.793
C-C: [C]#C + [CH2]C1COC1=O; 5.391
C-H: C#CCC1[CH]OC1=O + [H] (hydrogen atom); 4.418
C-H: C#CC[C]1COC1=O + [H] (hydrogen atom); 4.242
C-H: C#C[CH]C1COC1=O + [H] (hydrogen atom); 3.870
C-C: C#C[CH2] + O=C1[CH]CO1; 3.397